## Computed conformers (isolated molecules, atoms numbered as in the SMILES, hydrogens last, ±0.4 kJ/mol)

### CS(=O)(=O)C#COC(=O)[C@]1(C#C/C=N\O)C[C@@H](CCO)C1

conformer: shape | relative energy (kJ/mol)
1: C6-O7-C8-O9 1°; O7-C8-C10-C11 47°; C13-N14-O15-H26 -180°; C16-C17-C18-C19 180°; C17-C18-C19-O20 -61° | 0.0
2: C6-O7-C8-O9 -175°; O7-C8-C10-C11 57°; C13-N14-O15-H26 180°; C16-C17-C18-C19 -75°; C17-C18-C19-O20 59° | 1.2
3: C6-O7-C8-O9 3°; O7-C8-C10-C11 47°; C13-N14-O15-H26 -180°; C16-C17-C18-C19 178°; C17-C18-C19-O20 -62° | 1.8
4: C6-O7-C8-O9 3°; O7-C8-C10-C11 50°; C13-N14-O15-H26 -179°; C16-C17-C18-C19 174°; C17-C18-C19-O20 -178° | 3.8
5: C6-O7-C8-O9 1°; O7-C8-C10-C11 -52°; C13-N14-O15-H26 -180°; C16-C17-C18-C19 179°; C17-C18-C19-O20 -64° | 5.3

### CS(=O)(=O)C#COC(=O)[C@]1(C#C/C=N\O)C[C@H](CCO)C1

1: C6-O7-C8-O9 28°; O7-C8-C10-C11 64°; C13-N14-O15-H26 179°; C16-C17-C18-C19 66°; C17-C18-C19-O20 61°; hydrogen bond O15-H···O4 2.03 Å | 0.0
2: C6-O7-C8-O9 -173°; O7-C8-C10-C11 63°; C13-N14-O15-H26 177°; C16-C17-C18-C19 -171°; C17-C18-C19-O20 -61° | 0.6
3: C6-O7-C8-O9 28°; O7-C8-C10-C11 69°; C13-N14-O15-H26 -179°; C16-C17-C18-C19 66°; C17-C18-C19-O20 65°; hydrogen bond O15-H···O3 2.01 Å | 1.6
4: C6-O7-C8-O9 0°; O7-C8-C10-C11 -50°; C13-N14-O15-H26 179°; C16-C17-C18-C19 66°; C17-C18-C19-O20 61° | 4.5
5: C6-O7-C8-O9 0°; O7-C8-C10-C11 -52°; C13-N14-O15-H26 180°; C16-C17-C18-C19 -171°; C17-C18-C19-O20 -61° | 4.6

### CS(=O)(=O)/C(=C(/CCO)c1nnns1)c1nccnn1

1: C1-S2-C5-C6 87°; C5-C6-C7-C8 -107°; C6-C7-C8-O9 41°; C7-C8-O9-H28 46°; C5-C6-C10-N11 -80°; hydrogen bond O9-H···N20 2.09 Å | 0.0
2: C1-S2-C5-C6 90°; C5-C6-C7-C8 98°; C6-C7-C8-O9 -63°; C7-C8-O9-H28 82°; C5-C6-C10-N11 -75° | 9.7
3: C1-S2-C5-C6 -94°; C5-C6-C7-C8 90°; C6-C7-C8-O9 60°; C7-C8-O9-H28 -166°; C5-C6-C10-N11 62° | 12.2
4: C1-S2-C5-C6 -92°; C5-C6-C7-C8 92°; C6-C7-C8-O9 60°; C7-C8-O9-H28 79°; C5-C6-C10-N11 68° | 13.0
5: C1-S2-C5-C6 78°; C5-C6-C7-C8 102°; C6-C7-C8-O9 -51°; C7-C8-O9-H28 -39°; C5-C6-C10-N11 -82°; hydrogen bond O9-H···N20 2.03 Å | 13.6

### CS(=O)(=O)/C(=C/C=N/O)ONc1nnns1

1: C1-S2-C5-C6 -111°; C5-C6-C7-N8 180°; C7-N8-O9-H22 179°; S2-C5-O10-N11 82°; C5-O10-N11-C12 159°; hydrogen bond N11-H···O4 2.18 Å | 0.0
2: C1-S2-C5-C6 106°; C5-C6-C7-N8 180°; C7-N8-O9-H22 -180°; S2-C5-O10-N11 -81°; C5-O10-N11-C12 -141°; hydrogen bond N11-H···O4 2.27 Å | 4.2
3: C1-S2-C5-C6 -117°; C5-C6-C7-N8 14°; C7-N8-O9-H22 -178°; S2-C5-O10-N11 106°; C5-O10-N11-C12 -140°; hydrogen bond N11-H···N8 2.15 Å | 5.6
4: C1-S2-C5-C6 107°; C5-C6-C7-N8 -179°; C7-N8-O9-H22 -180°; S2-C5-O10-N11 -86°; C5-O10-N11-C12 136° | 8.2

### CS(=O)(=O)/C(=C/C=N\O)ONc1nnns1

1: C1-S2-C5-C6 101°; C5-C6-C7-N8 172°; C7-N8-O9-H22 178°; S2-C5-O10-N11 -68°; C5-O10-N11-C12 -75°; hydrogen bond N11-H···O3 1.92 Å | 0.0
2: C1-S2-C5-C6 -109°; C5-C6-C7-N8 -179°; C7-N8-O9-H22 -179°; S2-C5-O10-N11 81°; C5-O10-N11-C12 161°; hydrogen bond N11-H···O3 2.14 Å | 0.4
3: C1-S2-C5-C6 -104°; C5-C6-C7-N8 -179°; C7-N8-O9-H22 -180°; S2-C5-O10-N11 81°; C5-O10-N11-C12 141°; hydrogen bond N11-H···O3 2.26 Å | 4.2

### CS(=O)(=O)/C(=C/NN)c1ncon1

1: C1-S2-C5-C6 118°; C5-C6-N7-N8 178°; C6-N7-N8-H19 122°; S2-C5-C9-N10 15°; hydrogen bond N7-H···N13 2.00 Å | 0.0
2: C1-S2-C5-C6 120°; C5-C6-N7-N8 178°; C6-N7-N8-H19 62°; S2-C5-C9-N10 14°; hydrogen bond N7-H···N13 2.04 Å | 3.5
3: C1-S2-C5-C6 119°; C5-C6-N7-N8 -179°; C6-N7-N8-H19 118°; S2-C5-C9-N10 -169°; hydrogen bond N7-H···N10 2.04 Å | 4.3
4: C1-S2-C5-C6 120°; C5-C6-N7-N8 -179°; C6-N7-N8-H19 59°; S2-C5-C9-N10 -170°; hydrogen bond N7-H···N10 2.07 Å | 6.6